Conformers, computed (isolated molecules, atoms numbered as in the SMILES, hydrogens last, machine-learned potential, ±0.1 kcal/mol)

CC(C)(Br)[C@@H]1S[C@@H](N(CCO)C2CCCCC2)[C@@H]2NCC[C@H]21:

conformer: shape, energy above the lowest (kcal/mol)
1: C1-C2-C5-S6 68°; S6-C7-N8-C9 64°; C7-N8-C9-C10 86°; N8-C9-C10-O11 40°; C9-C10-O11-H35 -76°; N8 on C12 equatorial, 0.00
2: C1-C2-C5-S6 69°; S6-C7-N8-C9 60°; C7-N8-C9-C10 109°; N8-C9-C10-O11 178°; C9-C10-O11-H35 71°; N8 on C12 equatorial, 1.98
3: C1-C2-C5-S6 -53°; S6-C7-N8-C9 101°; C7-N8-C9-C10 -94°; N8-C9-C10-O11 66°; C9-C10-O11-H35 -63°; N8 on C12 equatorial, 2.20
4: C1-C2-C5-S6 -52°; S6-C7-N8-C9 -76°; C7-N8-C9-C10 89°; N8-C9-C10-O11 51°; C9-C10-O11-H35 -47°; N8 on C12 equatorial; hydrogen bond O11-H···N8 2.29 Å, 4.20
5: C1-C2-C5-S6 69°; S6-C7-N8-C9 61°; C7-N8-C9-C10 148°; N8-C9-C10-O11 -170°; C9-C10-O11-H35 -178°; N8 on C12 equatorial, 5.38

CC(C)(Br)[C@@H]1S[C@@H](N(CCO)C2CCCCC2)[C@H]2NCC[C@@H]21:

1: C1-C2-C5-S6 69°; S6-C7-N8-C9 36°; C7-N8-C9-C10 120°; N8-C9-C10-O11 63°; C9-C10-O11-H35 -177°; N8 on C12 equatorial, 0.00
2: C1-C2-C5-S6 69°; S6-C7-N8-C9 -120°; C7-N8-C9-C10 -75°; N8-C9-C10-O11 175°; C9-C10-O11-H35 68°; N8 on C12 equatorial, 1.22
3: C1-C2-C5-S6 61°; S6-C7-N8-C9 35°; C7-N8-C9-C10 126°; N8-C9-C10-O11 177°; C9-C10-O11-H35 -176°; N8 on C12 equatorial, 1.67
4: C1-C2-C5-S6 -56°; S6-C7-N8-C9 -155°; C7-N8-C9-C10 -139°; N8-C9-C10-O11 70°; C9-C10-O11-H35 52°; N8 on C12 equatorial; hydrogen bond N19-H···O11 2.12 Å, 2.12
5: C1-C2-C5-S6 -171°; S6-C7-N8-C9 -133°; C7-N8-C9-C10 -72°; N8-C9-C10-O11 70°; C9-C10-O11-H35 -92°; N8 on C12 equatorial; hydrogen bond O11-H···N19 1.89 Å, 3.51

CC(C)(Br)[C@@H]1S[C@@H](N(CCO)C2CCCCC2)[C@H]2NCC[C@H]21:

1: C1-C2-C5-S6 -172°; S6-C7-N8-C9 -88°; C7-N8-C9-C10 -151°; N8-C9-C10-O11 51°; C9-C10-O11-H35 -36°; N8 on C12 equatorial; hydrogen bond O11-H···N8 2.23 Å, 0.00
2: C1-C2-C5-S6 -54°; S6-C7-N8-C9 49°; C7-N8-C9-C10 122°; N8-C9-C10-O11 177°; C9-C10-O11-H35 -66°; N8 on C12 equatorial, 0.92
3: C1-C2-C5-S6 -53°; S6-C7-N8-C9 -62°; C7-N8-C9-C10 115°; N8-C9-C10-O11 -179°; C9-C10-O11-H35 -66°; N8 on C12 equatorial, 1.04
4: C1-C2-C5-S6 63°; S6-C7-N8-C9 -162°; C7-N8-C9-C10 146°; N8-C9-C10-O11 -52°; C9-C10-O11-H35 38°; N8 on C12 equatorial; hydrogen bond O11-H···N8 2.23 Å, 1.47
5: C1-C2-C5-S6 -177°; S6-C7-N8-C9 -78°; C7-N8-C9-C10 -87°; N8-C9-C10-O11 70°; C9-C10-O11-H35 -178°; N8 on C12 equatorial, 3.26

Fc1ccc(/C=C/C=C\C=C/CCl)cc1:

1: C4-C5-C6-C7 -179°; C6-C7-C8-C9 -179°; C8-C9-C10-C11 178°; C10-C11-C12-Cl13 112°, 0.00
2: C4-C5-C6-C7 172°; C6-C7-C8-C9 179°; C8-C9-C10-C11 179°; C10-C11-C12-Cl13 102°, 0.06
3: C4-C5-C6-C7 -3°; C6-C7-C8-C9 175°; C8-C9-C10-C11 -52°; C10-C11-C12-Cl13 -128°, 1.63

Fc1ccc(/C=C/C=C\C=C\CCl)cc1:

1: C4-C5-C6-C7 -172°; C6-C7-C8-C9 180°; C8-C9-C10-C11 180°; C10-C11-C12-Cl13 -115°, 0.00
2: C4-C5-C6-C7 173°; C6-C7-C8-C9 180°; C8-C9-C10-C11 180°; C10-C11-C12-Cl13 0°, 0.51
3: C4-C5-C6-C7 178°; C6-C7-C8-C9 175°; C8-C9-C10-C11 -42°; C10-C11-C12-Cl13 -116°, 2.26
4: C4-C5-C6-C7 168°; C6-C7-C8-C9 -39°; C8-C9-C10-C11 173°; C10-C11-C12-Cl13 116°, 3.10

N#CC/C=N/OC(=O)CCN:

1: C2-C3-C4-N5 126°; C4-N5-O6-C7 -177°; N5-O6-C7-O8 2°; O6-C7-C9-C10 -176°; C7-C9-C10-N11 66°, 0.00
2: C2-C3-C4-N5 127°; C4-N5-O6-C7 179°; N5-O6-C7-O8 0°; O6-C7-C9-C10 175°; C7-C9-C10-N11 -65°, 0.09
3: C2-C3-C4-N5 -128°; C4-N5-O6-C7 178°; N5-O6-C7-O8 -1°; O6-C7-C9-C10 -177°; C7-C9-C10-N11 66°, 0.09
4: C2-C3-C4-N5 127°; C4-N5-O6-C7 180°; N5-O6-C7-O8 179°; O6-C7-C9-C10 -178°; C7-C9-C10-N11 67°, 0.70
5: C2-C3-C4-N5 125°; C4-N5-O6-C7 -176°; N5-O6-C7-O8 2°; O6-C7-C9-C10 175°; C7-C9-C10-N11 -64°, 0.77